Calculated geometry and vibrations (gas phase, Å, at the energy minimum)

**CC(C)(CCO)c1ccccc1CO, C12H18O2**

32
CC(C)(CCO)c1ccccc1CO
H 0.7894 2.7950 -3.3110
C 0.8221 0.3261 2.3181
H -0.8367 -1.6752 2.2138
C -0.8948 -1.1239 1.2702
H 1.4082 -2.2238 0.0976
C 0.2137 -0.0451 -1.5073
H -1.9172 0.6026 2.1047
H 0.0475 0.4521 -3.5721
H 1.5549 -2.1711 1.8528
O -2.4564 0.3985 0.1156
H -1.7787 1.0351 -0.1302
H 0.0682 -1.7250 -2.8046
C -0.3472 -1.4089 -1.8481
C 1.5590 -1.5630 0.9466
C 0.9441 1.7529 -0.0908
H -0.0713 -2.1641 -1.1162
H -1.1106 -1.8628 0.5003
H 1.3572 3.6310 -1.0331
C 0.7223 2.1457 -2.4498
H 1.2013 2.1491 0.8784
H 0.1491 1.1653 2.4884
C 0.5373 0.4167 -0.2102
H 0.7467 -0.3418 3.1762
O -1.7537 -1.3746 -2.0267
H -2.9600 -0.7483 1.6852
C 0.4865 -0.4670 1.0486
C 0.3150 0.8280 -2.5931
H -2.1331 -0.8304 -1.3213
H 2.5452 -1.1092 0.8455
C -2.0869 -0.1828 1.3654
H 1.8414 0.7095 2.2898
C 1.0372 2.6094 -1.1825

Frequencies (harmonic, cm-1): 57, 87, 97, 138, 164, 200, 206, 236, 246, 289, 315, 337, 343, 365, 386, 428, 436, 466, 505, 530, 552, 580, 616, 667, 686, 772, 774, 812, 847, 862, 893, 952, 954, 973, 984, 985, 1003, 1012, 1056, 1063, 1076, 1098, 1111, 1142, 1165, 1184, 1214, 1224, 1232, 1237, 1250, 1312, 1325, 1334, 1372, 1376, 1400, 1404, 1424, 1427, 1463, 1479, 1486, 1494, 1499, 1512, 1516, 1522, 1532, 1544, 1617, 1647, 3029, 3034, 3037, 3046, 3067, 3102, 3104, 3107, 3112, 3116, 3120, 3146, 3176, 3188, 3205, 3226, 3664, 3798
Zero-point energy: 740 kJ/mol
Entropy at 298.15 K (vibrations below 60 cm^-1 counted as 60): 476.5 J/(mol K)
Rotational constants (GHz): 0.827, 0.666, 0.538

**CC(C)(CCO)c1cnc(Br)c(NO)n1, C9H14BrN3O2**

29
CC(C)(CCO)c1cnc(Br)c(NO)n1
H -1.2559 -0.1572 -1.5618
H 0.3515 1.3678 -1.7551
C -1.6249 1.4037 0.8856
C 0.2761 0.1170 0.7654
N -2.7892 1.8672 0.2928
C 0.4417 0.3849 -2.2281
N -0.9265 0.4713 0.2740
H 2.9864 -0.5400 0.8187
H -3.4811 2.1994 0.9499
C 0.1021 -2.1996 -0.0858
H 2.0884 -1.7911 1.6957
C 0.7505 0.7241 1.9174
Br -2.1548 3.2895 2.9746
H 1.7062 0.4760 2.3497
H -0.1375 -2.5570 0.9167
C -1.1244 1.9854 2.0704
C 1.4073 -0.4830 -1.4271
H 0.8729 0.5433 -3.2160
H 0.6255 -2.9955 -0.6161
O -3.3978 0.9392 -0.5693
H 2.7981 -2.1450 0.1218
N 0.0301 1.6552 2.5711
H 1.6405 -1.3799 -2.0062
C 1.0096 -0.9631 -0.0058
H -0.8250 -1.9968 -0.6126
H -3.1629 1.2504 -1.4495
C 2.2959 -1.3764 0.7088
O -0.8387 -0.1802 -2.4348
H 2.3361 0.0905 -1.3445

Frequencies (harmonic, cm-1): 38, 62, 88, 122, 142, 148, 170, 189, 222, 227, 259, 274, 299, 303, 327, 342, 360, 389, 412, 437, 495, 512, 547, 561, 623, 661, 708, 741, 781, 796, 822, 853, 905, 926, 962, 999, 1018, 1034, 1049, 1061, 1083, 1117, 1173, 1192, 1200, 1226, 1246, 1274, 1302, 1339, 1375, 1379, 1403, 1413, 1425, 1430, 1452, 1467, 1476, 1493, 1498, 1509, 1511, 1514, 1522, 1592, 1605, 3009, 3016, 3031, 3038, 3068, 3090, 3106, 3110, 3114, 3157, 3230, 3563, 3672, 3789
Zero-point energy: 617 kJ/mol
Entropy at 298.15 K (vibrations below 60 cm^-1 counted as 60): 518.2 J/(mol K)
Rotational constants (GHz): 0.815, 0.269, 0.221